Calculated proton affinities of NCCCCCCO (isolated molecules, 298.15 K, ±0.5 kcal/mol):

{"ion_formed": "[NH3+]CCCCCCO", "atom": "N", "proton_affinity_kcal_per_mol": 230.7}